**Conformers, calculated (gas phase, atoms numbered as in the SMILES, hydrogens last, ±0.1 kcal/mol)**

**CO[C@H]1CN[C@H]2CCNCC[C@@H]21**

{"conformer": "1", "shape": "C1-O2-C3-C4 174°", "delta_e_kcal_per_mol": 0.00}
{"conformer": "2", "shape": "C1-O2-C3-C4 78°", "delta_e_kcal_per_mol": 0.15}
{"conformer": "3", "shape": "C1-O2-C3-C4 173°", "delta_e_kcal_per_mol": 1.32}
{"conformer": "4", "shape": "C1-O2-C3-C4 70°", "delta_e_kcal_per_mol": 1.86}
{"conformer": "5", "shape": "C1-O2-C3-C4 77°", "delta_e_kcal_per_mol": 2.04}

**CO[C@H]1CN[C@@H]2CCNCC[C@H]21**

{"conformer": "1", "shape": "C1-O2-C3-C4 78°", "delta_e_kcal_per_mol": 0.00}
{"conformer": "2", "shape": "C1-O2-C3-C4 71°", "delta_e_kcal_per_mol": 0.11}
{"conformer": "3", "shape": "C1-O2-C3-C4 154°", "delta_e_kcal_per_mol": 0.23}
{"conformer": "4", "shape": "C1-O2-C3-C4 76°", "delta_e_kcal_per_mol": 0.93}
{"conformer": "5", "shape": "C1-O2-C3-C4 -53°", "delta_e_kcal_per_mol": 1.78}